Bond dissociation enthalpy by substituent (calculated, isolated molecules, 298.15 K, machine-learned potential, ±0.02 eV)

| substituent | molecule | product | bond dissociation enthalpy (eV) |
| --- | --- | --- | --- |
| phenoxy | O=C(OCCO)OCOc1ccccc1 | O=C(O[CH]CO)OCOc1ccccc1 + [H] | 4.305 |
| H | COC(=O)OCCO | COC(=O)O[CH]CO + [H] | 4.310 |
| methylsulfinyl | CS(=O)COC(=O)OCCO | CS(=O)COC(=O)O[CH]CO + [H] | 4.414 |
| 2-furyl | O=C(OCCO)OCc1ccco1 | O=C(O[CH]CO)OCc1ccco1 + [H] | 4.295 |
| fluoro | O=C(OCF)OCCO | O=C(O[CH]CO)OCF + [H] | 4.337 |
| tert-butyl | CC(C)(C)COC(=O)OCCO | CC(C)(C)COC(=O)O[CH]CO + [H] | 4.309 |

| substituent | molecule | product | bond dissociation enthalpy (eV) |
| --- | --- | --- | --- |
| chloro | CSC(N)C(=O)NCCl | CS[C](N)C(=O)NCCl + [H] | 3.426 |
| methylthio | CSCNC(=O)C(N)SC | CSCNC(=O)[C](N)SC + [H] | 3.444 |
| acetamido | CSC(N)C(=O)NCNC(C)=O | CS[C](N)C(=O)NCNC(C)=O + [H] | 3.355 |
| trifluoromethyl | CSC(N)C(=O)NCC(F)(F)F | CS[C](N)C(=O)NCC(F)(F)F + [H] | 3.426 |
| fluoro | CSC(N)C(=O)NCF | CS[C](N)C(=O)NCF + [H] | 3.364 |
| methyl | CCNC(=O)C(N)SC | CCNC(=O)[C](N)SC + [H] | 3.453 |
| aminomethyl | CSC(N)C(=O)NCCN | CS[C](N)C(=O)NCCN + [H] | 3.394 |
| ethynyl | C#CCNC(=O)C(N)SC | C#CCNC(=O)[C](N)SC + [H] | 3.460 |
| hydroxy | CSC(N)C(=O)NCO | CS[C](N)C(=O)NCO + [H] | 3.407 |
| methoxycarbonyl | COC(=O)CNC(=O)C(N)SC | COC(=O)CNC(=O)[C](N)SC + [H] | 3.442 |
| acetoxy | CSC(N)C(=O)NCOC(C)=O | CS[C](N)C(=O)NCOC(C)=O + [H] | 3.433 |
| cyano | CSC(N)C(=O)NCC#N | CS[C](N)C(=O)NCC#N + [H] | 3.377 |
| hydroxymethyl | CSC(N)C(=O)NCCO | CS[C](N)C(=O)NCCO + [H] | 3.435 |
| bromo | CSC(N)C(=O)NCBr | CS[C](N)C(=O)NCBr + [H] | 3.416 |
| mercapto | CSC(N)C(=O)NCS | CS[C](N)C(=O)NCS + [H] | 3.435 |
| nitro | CSC(N)C(=O)NC[N+](=O)[O-] | CS[C](N)C(=O)NC[N+](=O)[O-] + [H] | 3.356 |
| acetyl | CSC(N)C(=O)NCC(C)=O | CS[C](N)C(=O)NCC(C)=O + [H] | 3.390 |
| carbamoyl | CSC(N)C(=O)NCC(N)=O | CS[C](N)C(=O)NCC(N)=O + [H] | 3.399 |
| dimethylamino | CSC(N)C(=O)NCN(C)C | CS[C](N)C(=O)NCN(C)C + [H] | 3.379 |
| H | CNC(=O)C(N)SC | CNC(=O)[C](N)SC + [H] | 3.461 |
| tert-butyl | CSC(N)C(=O)NCC(C)(C)C | CS[C](N)C(=O)NCC(C)(C)C + [H] | 3.455 |
| formyl | CSC(N)C(=O)NCC=O | CS[C](N)C(=O)NCC=O + [H] | 3.411 |
| methylsulfonyl | CSC(N)C(=O)NCS(C)(=O)=O | CS[C](N)C(=O)NCS(C)(=O)=O + [H] | 3.406 |
| cyclopropyl | CSC(N)C(=O)NCC1CC1 | CS[C](N)C(=O)NCC1CC1 + [H] | 3.445 |
| amino | CSC(N)C(=O)NCN | CS[C](N)C(=O)NCN + [H] | 3.451 |
| benzyl | CSC(N)C(=O)NCCc1ccccc1 | CS[C](N)C(=O)NCCc1ccccc1 + [H] | 3.415 |
| ethyl | CCCNC(=O)C(N)SC | CCCNC(=O)[C](N)SC + [H] | 3.466 |
| methoxy | COCNC(=O)C(N)SC | COCNC(=O)[C](N)SC + [H] | 3.410 |
| isopropyl | CSC(N)C(=O)NCC(C)C | CS[C](N)C(=O)NCC(C)C + [H] | 3.464 |
| vinyl | C=CCNC(=O)C(N)SC | C=CCNC(=O)[C](N)SC + [H] | 3.480 |
| carboxy | CSC(N)C(=O)NCC(=O)O | CS[C](N)C(=O)NCC(=O)O + [H] | 3.360 |
| phenyl | CSC(N)C(=O)NCc1ccccc1 | CS[C](N)C(=O)NCc1ccccc1 + [H] | 3.477 |

| substituent | molecule | product | bond dissociation enthalpy (eV) |
| --- | --- | --- | --- |
| phenyl | COC(=N)Cc1ccccc1 | COC(=N)[CH]c1ccccc1 + [H] | 3.791 |
| mercapto | COC(=N)CS | COC(=N)[CH]S + [H] | 3.852 |
| phenoxy | COC(=N)COc1ccccc1 | COC(=N)[CH]Oc1ccccc1 + [H] | 3.892 |
| dimethylamino | COC(=N)CN(C)C | COC(=N)[CH]N(C)C + [H] | 3.803 |
| ethynyl | C#CCC(=N)OC | C#C[CH]C(=N)OC + [H] | 3.709 |
| vinyl | C=CCC(=N)OC | C=C[CH]C(=N)OC + [H] | 3.779 |
| ethyl | CCCC(=N)OC | CC[CH]C(=N)OC + [H] | 4.030 |
| 4-pyridyl | COC(=N)Cc1ccncc1 | COC(=N)[CH]c1ccncc1 + [H] | 3.824 |
| trimethylsilyl | COC(=N)C[Si](C)(C)C | COC(=N)[CH][Si](C)(C)C + [H] | 4.080 |
| cyclopropyl | COC(=N)CC1CC1 | COC(=N)[CH]C1CC1 + [H] | 3.938 |
| H | COC(C)=N | [CH2]C(=N)OC + [H] | 4.174 |
| aminomethyl | COC(=N)CCN | COC(=N)[CH]CN + [H] | 4.085 |
| 2-oxopropyl | COC(=N)CCC(C)=O | COC(=N)[CH]CC(C)=O + [H] | 4.022 |
| methoxymethyl | COCCC(=N)OC | COC[CH]C(=N)OC + [H] | 4.074 |
| chloro | COC(=N)CCl | COC(=N)[CH]Cl + [H] | 3.982 |
| 2-furyl | COC(=N)Cc1ccco1 | COC(=N)[CH]c1ccco1 + [H] | 3.613 |
| acetamido | COC(=N)CNC(C)=O | COC(=N)[CH]NC(C)=O + [H] | 3.747 |
| 4-(trifluoromethyl)phenyl | COC(=N)Cc1ccc(C(F)(F)F)cc1 | COC(=N)[CH]c1ccc(C(F)(F)F)cc1 + [H] | 3.801 |
| trifluoromethyl | COC(=N)CC(F)(F)F | COC(=N)[CH]C(F)(F)F + [H] | 4.220 |
| 2-thienyl | COC(=N)Cc1cccs1 | COC(=N)[CH]c1cccs1 + [H] | 3.602 |
| 4-cyanophenyl | COC(=N)Cc1ccc(C#N)cc1 | COC(=N)[CH]c1ccc(C#N)cc1 + [H] | 3.777 |
| methylsulfonyl | COC(=N)CS(C)(=O)=O | COC(=N)[CH]S(C)(=O)=O + [H] | 4.220 |